Reaction enthalpies from bond strengths (calculated, gas phase, 298.15 K, bond dissociation enthalpies in kcal/mol, ±0.5 kcal/mol)

CN(CCl)C(=O)CCl + hydrogen bromide, Br → CN(CCl)C(=O)C(Cl)Br + hydrogen, [H][H]: ΔH 19.1 kcal/mol
  broken: C-H in CN(CCl)C(=O)CCl 93.8, Br-H in hydrogen bromide, Br 87.2
  formed: C-Br in CN(CCl)C(=O)C(Cl)Br 57.8, H-H in hydrogen, [H][H] 104.1